One bond to hydrogen stretched or pressed, calculated positions (Å) and forces (eV/Å, ±0.009). Atoms in the order of the SMILES, hydrogens last

molecule                           bond     relaxed length (Å)  length (Å)  force on H, away from its neighbour (eV/Å)  energy above the relaxed shape (eV)
C#CC[C@H]1CC[C@@H](C(=O)O)C1       C5–H16   1.094               1.203       -2.571                                      0.156
O=C[C@H]1CC[C@@H]([N+](=O)[O-])C1  C5–H16   1.088               1.416       -4.494                                      0.991
O/C(=C/CF)CCc1ccccc1               O1–H14   0.960               0.884       5.162                                       0.181
CC#CNC(=S)Nc1ccccc1                C13–H23  1.084               1.300       -4.105                                      0.544

## C#CC[C@H]1CC[C@@H](C(=O)O)C1

atom x y z Fx Fy Fz
C1 0.948 3.176 -2.607 0.019 0.023 -0.010
C2 0.251 2.262 -2.245 -0.010 -0.017 0.004
C3 -0.567 1.139 -1.791 0.002 -0.013 -0.007
C4 0.221 0.144 -0.942 -0.126 0.097 0.081
C5 0.752 0.712 0.370 -1.684 1.068 1.060
C6 1.121 -0.543 1.151 -0.088 0.064 0.032
C7 -0.047 -1.522 0.851 0.000 -0.003 0.018
C8 -1.047 -1.428 1.972 0.001 0.023 0.004
O9 -2.014 -0.711 2.008 -0.012 -0.011 0.000
O10 -0.704 -2.222 3.010 0.032 -0.012 -0.029
C11 -0.634 -1.051 -0.493 -0.005 -0.005 0.008
H12 1.550 3.988 -2.932 -0.001 -0.006 0.004
H13 -1.407 1.519 -1.204 0.008 -0.013 0.005
H14 -0.990 0.632 -2.660 0.001 0.002 -0.004
H15 1.071 -0.215 -1.529 0.032 0.000 0.003
H16 -0.130 1.305 0.934 1.880 -1.267 -1.213
H17 1.587 1.396 0.231 -0.056 0.062 0.053
H18 2.045 -0.966 0.755 0.014 0.007 -0.014
H19 1.264 -0.377 2.217 0.008 -0.003 0.003
H20 0.314 -2.548 0.822 0.007 -0.002 -0.007
H21 -1.359 -2.061 3.700 -0.026 0.008 0.023
H22 -0.646 -1.849 -1.232 0.002 -0.008 -0.009
H23 -1.663 -0.723 -0.335 0.002 0.005 -0.005

## O=C[C@H]1CC[C@@H]([N+](=O)[O-])C1

atom x y z Fx Fy Fz
O1 -0.301 -1.413 -2.269 -0.023 -0.013 -0.023
C2 -1.036 -0.784 -1.551 -0.003 -0.015 0.003
C3 -1.008 -0.855 -0.038 0.012 0.016 -0.015
C4 0.274 -1.487 0.487 0.102 0.077 -0.313
C5 1.289 -0.345 0.391 1.214 0.125 -3.405
C6 0.477 0.934 0.694 0.077 -0.033 -0.277
N7 0.826 1.977 -0.323 -0.029 0.063 -0.049
O8 0.316 1.874 -1.430 -0.014 0.028 0.027
O9 1.624 2.839 0.005 0.003 -0.016 0.020
C10 -1.003 0.540 0.599 0.021 -0.027 0.025
H11 -1.815 -0.125 -1.976 0.006 0.002 0.006
H12 -1.907 -1.405 0.251 -0.005 -0.005 0.008
H13 0.580 -2.352 -0.096 -0.013 -0.010 0.015
H14 0.133 -1.793 1.525 0.049 0.031 0.038
H15 2.136 -0.453 1.063 0.112 0.011 -0.254
H16 1.780 -0.276 -0.935 -1.542 -0.216 4.216
H17 0.739 1.385 1.645 0.038 -0.030 -0.003
H18 -1.409 0.480 1.608 0.001 0.007 -0.005
H19 -1.585 1.274 0.045 -0.006 0.006 -0.014

## O/C(=C/CF)CCc1ccccc1

atom x y z Fx Fy Fz
O1 -0.968 2.221 -2.154 -3.383 -0.892 3.646
C2 -0.893 0.917 -1.745 -0.095 -0.003 0.089
C3 -0.021 0.051 -2.275 0.003 0.059 -0.035
C4 0.158 -1.349 -1.825 0.009 -0.010 0.022
F5 -0.268 -2.241 -2.816 -0.006 -0.007 -0.016
C6 -1.858 0.672 -0.633 0.001 0.003 -0.014
C7 -1.343 1.208 0.716 -0.018 0.006 0.018
C8 -0.165 0.423 1.218 0.028 0.015 -0.002
C9 1.140 0.827 0.939 -0.014 -0.003 0.005
C10 2.227 0.057 1.340 -0.037 -0.029 0.022
C11 2.021 -1.134 2.028 0.032 0.003 -0.007
C12 0.724 -1.545 2.318 -0.008 0.002 0.001
C13 -0.357 -0.770 1.915 -0.030 -0.029 0.009
H14 -0.369 2.354 -2.790 3.472 0.871 -3.721
H15 0.622 0.387 -3.082 -0.003 -0.002 0.001
H16 1.209 -1.572 -1.641 -0.004 0.008 0.000
H17 -0.404 -1.570 -0.922 -0.002 0.001 0.005
H18 -2.787 1.184 -0.889 0.009 -0.006 -0.001
H19 -2.077 -0.389 -0.548 -0.001 -0.017 0.015
H20 -2.156 1.155 1.441 0.004 -0.002 -0.009
H21 -1.077 2.260 0.601 0.003 -0.010 -0.003
H22 1.303 1.752 0.401 0.005 0.012 -0.010
H23 3.231 0.387 1.117 0.022 0.005 -0.006
H24 2.864 -1.734 2.341 -0.007 0.005 -0.001
H25 0.556 -2.467 2.858 0.001 0.011 -0.004
H26 -1.366 -1.096 2.144 0.019 0.011 -0.003

## CC#CNC(=S)Nc1ccccc1

atom x y z Fx Fy Fz
C1 -4.210 -1.275 0.692 -0.018 -0.005 0.017
C2 -3.033 -1.585 -0.113 0.039 -0.020 -0.026
C3 -2.078 -1.869 -0.797 -0.039 0.010 0.025
N4 -0.975 -2.132 -1.525 0.027 0.013 0.006
C5 0.227 -1.451 -1.423 -0.024 0.015 0.035
S6 1.470 -1.904 -2.417 0.021 -0.001 -0.015
N7 0.188 -0.479 -0.489 0.057 -0.045 -0.064
C8 1.149 0.460 -0.068 -0.305 -0.107 -0.005
C9 2.499 0.428 -0.411 0.026 0.076 0.048
C10 3.349 1.409 0.092 -0.002 -0.013 -0.015
C11 2.880 2.412 0.929 0.008 -0.050 -0.033
C12 1.532 2.435 1.273 -0.242 0.044 0.088
C13 0.674 1.467 0.777 -3.495 0.133 0.926
H14 -5.112 -1.581 0.165 -0.006 -0.004 -0.003
H15 -4.280 -0.205 0.874 0.004 0.010 0.004
H16 -4.184 -1.788 1.652 0.009 0.007 -0.013
H17 -0.979 -2.864 -2.214 -0.001 0.000 -0.006
H18 -0.709 -0.375 -0.036 -0.017 0.036 0.035
H19 2.871 -0.345 -1.061 -0.015 -0.010 0.001
H20 4.395 1.380 -0.180 -0.003 -0.003 0.000
H21 3.554 3.165 1.312 -0.015 0.008 0.006
H22 1.146 3.206 1.924 0.013 0.007 0.002
H23 -0.586 1.493 1.095 3.977 -0.099 -1.012